**Conformers (computed, gas phase, atoms numbered as in the SMILES, hydrogens last, ±0.4 kJ/mol)**

C[S@@](=O)[C@H](O)/C=C/C(N)=O:

conformer	shape	energy above the lowest (kJ/mol)
1	C1-S2-C4-O5 -76°; S2-C4-O5-H15 -30°; S2-C4-C6-C7 112°; C6-C7-C8-N9 179°; C7-C8-N9-H18 -5°; hydrogen bond O5-H···O3 1.90 Å	0.0
2	C1-S2-C4-O5 -159°; S2-C4-O5-H15 44°; S2-C4-C6-C7 108°; C6-C7-C8-N9 -179°; C7-C8-N9-H18 179°; hydrogen bond O5-H···O3 2.16 Å	3.3
3	C1-S2-C4-O5 -155°; S2-C4-O5-H15 42°; S2-C4-C6-C7 -108°; C6-C7-C8-N9 176°; C7-C8-N9-H18 -173°; hydrogen bond O5-H···O3 2.10 Å	8.4
4	C1-S2-C4-O5 -73°; S2-C4-O5-H15 -34°; S2-C4-C6-C7 117°; C6-C7-C8-N9 28°; C7-C8-N9-H18 172°; hydrogen bond O5-H···O3 1.96 Å	8.5
5	C1-S2-C4-O5 -154°; S2-C4-O5-H15 41°; S2-C4-C6-C7 -105°; C6-C7-C8-N9 26°; C7-C8-N9-H18 174°; hydrogen bond O5-H···O3 2.09 Å	9.4

C[S@@](=O)[C@H](O)/C=C\C(N)=O:

conformer	shape	energy above the lowest (kJ/mol)
1	C1-S2-C4-O5 -89°; S2-C4-O5-H15 -18°; S2-C4-C6-C7 -73°; C6-C7-C8-N9 -173°; C7-C8-N9-H18 5°; hydrogen bond O5-H···O3 1.80 Å	0.0
2	C1-S2-C4-O5 -51°; S2-C4-O5-H15 -75°; S2-C4-C6-C7 97°; C6-C7-C8-N9 -38°; C7-C8-N9-H18 -25°; hydrogen bond N9-H···O3 1.87 Å	8.2
3	C1-S2-C4-O5 67°; S2-C4-O5-H15 -96°; S2-C4-C6-C7 110°; C6-C7-C8-N9 172°; C7-C8-N9-H18 -180°; hydrogen bond O5-H···O10 1.66 Å	11.4
4	C1-S2-C4-O5 -146°; S2-C4-O5-H15 36°; S2-C4-C6-C7 -104°; C6-C7-C8-N9 -165°; C7-C8-N9-H18 10°; hydrogen bond O5-H···O3 1.96 Å	11.9

CSC(=O)/C=C/[C@@H](O)C=O:

conformer	shape	energy above the lowest (kJ/mol)
1	C1-S2-C3-O4 0°; S2-C3-C5-C6 180°; C5-C6-C7-O8 -4°; C6-C7-O8-H17 126°; C6-C7-C9-O10 -127°; hydrogen bond O8-H···O10 2.04 Å	0.0
2	C1-S2-C3-O4 0°; S2-C3-C5-C6 179°; C5-C6-C7-O8 135°; C6-C7-O8-H17 122°; C6-C7-C9-O10 -122°; hydrogen bond O8-H···O10 2.04 Å	4.5
3	C1-S2-C3-O4 1°; S2-C3-C5-C6 0°; C5-C6-C7-O8 -4°; C6-C7-O8-H17 125°; C6-C7-C9-O10 -126°; hydrogen bond O8-H···O10 2.04 Å	5.4
4	C1-S2-C3-O4 1°; S2-C3-C5-C6 -179°; C5-C6-C7-O8 -5°; C6-C7-O8-H17 -168°; C6-C7-C9-O10 95°	14.3

CSC(=O)/C=C/[C@@H](O)F:

conformer	shape	energy above the lowest (kJ/mol)
1	C1-S2-C3-O4 0°; S2-C3-C5-C6 179°; C5-C6-C7-O8 -121°; C6-C7-O8-H16 47°	0.0
2	C1-S2-C3-O4 0°; S2-C3-C5-C6 176°; C5-C6-C7-O8 10°; C6-C7-O8-H16 -172°	2.0
3	C1-S2-C3-O4 -1°; S2-C3-C5-C6 -179°; C5-C6-C7-O8 -127°; C6-C7-O8-H16 -170°	2.6
4	C1-S2-C3-O4 0°; S2-C3-C5-C6 178°; C5-C6-C7-O8 127°; C6-C7-O8-H16 -175°	3.9
5	C1-S2-C3-O4 -1°; S2-C3-C5-C6 -3°; C5-C6-C7-O8 127°; C6-C7-O8-H16 -174°	6.1

CSC(=O)/C=C\[C@@H](O)F:

conformer	shape	energy above the lowest (kJ/mol)
1	C1-S2-C3-O4 -1°; S2-C3-C5-C6 -164°; C5-C6-C7-O8 -51°; C6-C7-O8-H16 52°; hydrogen bond O8-H···O4 1.76 Å	0.0
2	C1-S2-C3-O4 0°; S2-C3-C5-C6 175°; C5-C6-C7-O8 123°; C6-C7-O8-H16 -170°	4.6
3	C1-S2-C3-O4 0°; S2-C3-C5-C6 168°; C5-C6-C7-O8 74°; C6-C7-O8-H16 -79°; hydrogen bond O8-H···O4 2.06 Å	4.6
4	C1-S2-C3-O4 2°; S2-C3-C5-C6 46°; C5-C6-C7-O8 141°; C6-C7-O8-H16 -172°	15.9

CSC(=O)/C=C/[C@@H](O)NC(C)=O:

conformer	shape	energy above the lowest (kJ/mol)
1	C1-S2-C3-O4 -4°; S2-C3-C5-C6 -19°; C5-C6-C7-O8 -2°; C6-C7-O8-H19 -173°; C6-C7-N9-C10 176°; hydrogen bond O8-H···O12 2.22 Å	0.0
2	C1-S2-C3-O4 0°; S2-C3-C5-C6 176°; C5-C6-C7-O8 128°; C6-C7-O8-H19 -177°; C6-C7-N9-C10 -179°; hydrogen bond O8-H···O12 2.15 Å	1.7
3	C1-S2-C3-O4 0°; S2-C3-C5-C6 177°; C5-C6-C7-O8 9°; C6-C7-O8-H19 69°; C6-C7-N9-C10 -75°; hydrogen bond O8-H···O12 2.03 Å	4.3
4	C1-S2-C3-O4 -2°; S2-C3-C5-C6 -6°; C5-C6-C7-O8 131°; C6-C7-O8-H19 -178°; C6-C7-N9-C10 -178°; hydrogen bond O8-H···O12 2.13 Å	4.7
5	C1-S2-C3-O4 0°; S2-C3-C5-C6 -176°; C5-C6-C7-O8 -136°; C6-C7-O8-H19 68°; C6-C7-N9-C10 -78°; hydrogen bond O8-H···O12 2.04 Å	5.8